Computed positions (Å), relaxed molecules. Atoms in no particular order

atom,x (Å),y (Å),z (Å)
O1,0.198,0.134,-0.754
H2,-2.658,-0.603,-2.341
Cl3,3.462,0.861,2.166
H4,-0.382,0.142,-2.672
C5,0.967,0.154,1.494
C6,-2.016,-0.486,-1.484
C7,-0.764,-0.074,-1.685
H8,-2.423,-0.709,-0.511
H9,-1.030,0.532,0.849
C10,-0.184,-0.111,0.583
H11,0.792,-0.012,2.549
C12,2.156,0.568,1.075
H13,2.395,0.751,0.041
H14,-0.515,-1.149,0.690

Bonds of each atom but hydrogen, with their lengths:
O1: C7 1.355, C10 1.412
Cl3: C12 1.727
C5: C10 1.492, H11 1.082, C12 1.327
C6: H2 1.077, C7 1.333, H8 1.078
C7: O1 1.355, H4 1.080, C6 1.333
C10: O1 1.412, C5 1.492, H9 1.095, H14 1.095
C12: Cl3 1.727, C5 1.327, H13 1.077

Double bonds: C5=C12, C6=C7

C5=C12 E: C10 and Cl3 on opposite sides

SMILES: C=COC/C=C/Cl

Atoms in the order of the SMILES: C6, C7, O1, C10, C5, C12, Cl3

---

atom,x (Å),y (Å),z (Å)
C1,-0.163,-0.127,0.283
H2,-0.241,-1.186,2.807
H3,1.856,-0.104,2.273
S4,1.599,-2.230,1.234
H5,-1.821,0.642,1.385
H6,0.984,1.099,-1.890
C7,-0.850,0.325,-0.997
O8,-0.625,-0.298,2.697
H9,-1.604,-0.411,-1.294
H10,-0.901,2.424,-0.401
C11,0.020,0.705,-2.219
H12,-1.833,-1.113,1.220
C13,-1.190,-0.245,1.408
H14,0.552,0.651,0.566
C15,0.587,-1.421,-0.027
H16,-0.114,-2.207,-0.319
H17,-2.520,1.859,-0.853
H18,1.276,-1.273,-0.864
H19,3.038,-0.352,0.939
H20,3.268,-1.175,2.503
O21,0.712,-2.628,2.369
C22,-1.457,1.747,-1.051
C23,-0.975,1.848,-2.514
H24,-1.749,1.524,-3.207
H25,-0.570,2.798,-2.852
C26,2.535,-0.804,1.792
H27,0.185,-0.045,-2.989

Bonds of each atom but hydrogen, with their lengths:
C1: C7 1.521, C13 1.528, H14 1.094, C15 1.527
S4: C15 1.808, O21 1.494, C26 1.795
C7: C1 1.521, H9 1.095, C11 1.547, C22 1.547
O8: H2 0.974, C13 1.408
C11: H6 1.092, C7 1.547, C23 1.544, H27 1.087
C13: C1 1.528, H5 1.089, O8 1.408, H12 1.096
C15: C1 1.527, S4 1.808, H16 1.093, H18 1.094
O21: S4 1.494
C22: C7 1.547, H10 1.091, H17 1.087, C23 1.544
C23: C11 1.544, C22 1.544, H24 1.088, H25 1.087
C26: H3 1.087, S4 1.795, H19 1.089, H20 1.086

Double bond: S4=O21

C1 [C@H]: H14, C13, C7 anticlockwise seen from C15

SMILES: C[S@@](=O)C[C@H](CO)C1CCC1

Atoms in the order of the SMILES: C26, S4, O21, C15, C1, C13, O8, C7, C22, C23, C11

---

atom,x (Å),y (Å),z (Å)
Cl1,-1.482,-0.286,-5.426
C2,1.122,0.700,0.680
H3,2.435,1.734,-0.658
C4,0.370,-0.982,-3.588
C5,-0.511,-0.571,2.083
H6,-0.167,-0.888,0.006
H7,1.005,-0.790,3.598
C8,-1.876,-0.384,1.893
H9,-3.766,-0.115,2.878
C10,-0.524,1.258,-3.428
C11,-0.042,-0.626,3.392
H12,-2.295,-0.339,0.897
H13,-1.181,2.025,-3.806
C14,1.965,0.751,-0.597
H15,0.350,1.473,0.639
N16,-2.262,-0.308,4.264
C17,-2.701,-0.259,3.005
H18,2.763,0.013,-0.532
H19,0.396,-1.938,-4.087
C20,-0.475,0.017,-4.050
H21,0.250,2.457,-1.837
Cl22,1.609,-1.950,1.078
C23,1.172,-0.731,-2.479
H24,1.826,-1.510,-2.110
C25,1.141,0.502,-1.831
H26,1.743,0.908,1.552
C27,0.405,-0.626,0.894
H28,-0.606,-0.534,5.459
C29,0.285,1.490,-2.322
C30,-0.949,-0.490,4.434

Bonds of each atom but hydrogen, with their lengths:
Cl1: C20 1.732
C2: C14 1.531, H15 1.093, H26 1.091, C27 1.523
C4: H19 1.079, C20 1.388, C23 1.391
C5: C8 1.391, C11 1.392, C27 1.502
C8: C5 1.391, H12 1.081, C17 1.390
C10: H13 1.078, C20 1.389, C29 1.390
C11: C5 1.392, H7 1.080, C30 1.388
C14: C2 1.531, H3 1.091, H18 1.089, C25 1.505
N16: C17 1.334, C30 1.336
C17: C8 1.390, H9 1.082, N16 1.334
C20: Cl1 1.732, C4 1.388, C10 1.389
Cl22: C27 1.799
C23: C4 1.391, H24 1.082, C25 1.393
C25: C14 1.505, C23 1.393, C29 1.396
C27: C2 1.523, C5 1.502, H6 1.088, Cl22 1.799
C29: C10 1.390, H21 1.082, C25 1.396
C30: C11 1.388, N16 1.336, H28 1.082

Aromatic bonds: C4:C20, C4:C23, C5:C8, C5:C11, C8:C17, C10:C20, C10:C29, C11:C30, N16:C17, N16:C30, C23:C25, C25:C29

C27 [C@@H]: H6, Cl22, C5 clockwise seen from C2

SMILES: Clc1ccc(CC[C@@H](Cl)c2ccncc2)cc1

Atoms in the order of the SMILES: Cl1, C20, C10, C29, C25, C14, C2, C27, Cl22, C5, C11, C30, N16, C17, C8, C23, C4

---

atom,x (Å),y (Å),z (Å)
H1,-0.065,-4.137,1.361
H2,-0.637,2.406,-1.198
H3,-1.778,-1.862,-1.044
O4,0.730,-1.768,0.874
H5,-0.778,-4.313,-0.269
H6,1.406,3.494,-0.776
C7,-1.112,0.502,-0.275
H8,-1.691,-3.514,1.004
C9,0.494,1.585,1.987
C10,0.841,0.081,-1.763
H11,0.523,0.499,1.887
C12,-0.687,-3.668,0.606
O13,-2.003,0.033,0.421
C14,-0.760,1.976,-0.204
C15,-0.701,-1.700,-1.035
C16,0.465,2.239,0.639
N17,-0.415,-0.293,-1.140
H18,-1.626,2.442,0.265
C19,1.444,3.034,0.203
H20,-0.407,1.828,2.552
H21,2.305,3.248,0.821
H22,1.690,-0.206,-1.143
H23,0.878,1.151,-1.927
H24,0.916,-0.418,-2.730
H25,-0.274,-2.219,-1.897
C26,-0.125,-2.327,0.229
H27,1.365,1.906,2.554

Bonds of each atom but hydrogen, with their lengths:
O4: C26 1.208
C7: O13 1.224, C14 1.517, N17 1.366
C9: H11 1.091, C16 1.499, H20 1.091, H27 1.088
C10: N17 1.451, H22 1.090, H23 1.083, H24 1.091
C12: H1 1.085, H5 1.091, H8 1.091, C26 1.502
O13: C7 1.224
C14: H2 1.090, C7 1.517, C16 1.510, H18 1.090
C15: H3 1.089, N17 1.440, H25 1.093, C26 1.524
C16: C9 1.499, C14 1.510, C19 1.334
N17: C7 1.366, C10 1.451, C15 1.440
C19: H6 1.082, C16 1.334, H21 1.081
C26: O4 1.208, C12 1.502, C15 1.524

Double bonds: O4=C26, C7=O13, C16=C19

SMILES: C=C(C)CC(=O)N(C)CC(C)=O

Atoms in the order of the SMILES: C19, C16, C9, C14, C7, O13, N17, C10, C15, C26, C12, O4